Distorted molecules: computed positions (Å) and forces (eV/Å, ±0.009); atoms in the order of the SMILES, hydrogens last

# C#C[C@@H]1C[C@@H]1O

Energy above the relaxed shape: 3.506 eV

12
positions, forces
C -0.372 -1.658 -1.815 -2.145 7.002 8.440
C -0.651 -0.755 -0.751 1.610 -10.485 -13.308
C -0.807 0.081 0.271 -1.334 1.951 0.049
C 0.112 1.341 0.159 -5.631 0.751 6.521
C 0.375 0.120 1.036 0.727 6.269 5.060
O 1.557 -0.457 0.849 1.485 0.541 3.060
H -0.300 -2.256 -2.706 0.027 0.216 0.320
H -1.783 0.165 0.722 0.045 0.041 0.194
H -0.380 2.311 0.576 0.877 -2.038 -0.236
H 0.631 1.596 -0.601 3.454 0.504 -5.372
H 0.129 0.444 2.065 0.680 -0.833 -0.232
H 1.300 -0.953 0.161 0.204 -3.920 -4.498

# CP(C)C/C(=N\O)c1ccc(F)cc1

Energy above the relaxed shape: 2.291 eV

27
positions, forces
C 1.499 -0.291 1.748 1.539 0.511 -0.744
P 1.635 -1.953 0.982 -5.316 -0.736 3.171
C -0.465 -2.243 2.072 1.490 -0.932 0.054
C 0.625 -1.794 -0.541 1.065 0.342 -1.137
C -0.502 -0.843 -0.778 0.148 0.069 0.583
N -1.736 -1.197 -0.850 0.097 -0.175 -0.152
O -1.894 -2.583 -0.690 -0.035 0.092 0.025
C -0.261 0.613 -0.915 0.011 -0.013 0.010
C 0.934 1.103 -1.442 -0.013 0.018 0.009
C 1.149 2.470 -1.580 0.017 0.039 0.004
C 0.156 3.339 -1.174 -0.018 0.001 -0.012
F 0.357 4.661 -1.296 0.004 -0.019 0.004
C -1.043 2.892 -0.644 0.008 0.014 0.011
C -1.244 1.526 -0.516 0.024 -0.016 -0.031
H 2.345 0.104 1.186 0.206 1.248 0.410
H 1.779 -0.310 2.802 0.058 -0.262 -0.115
H 0.649 0.377 1.622 -0.160 -0.542 -0.242
H -0.289 -2.217 3.147 0.275 0.059 -0.085
H -0.886 -3.212 1.814 0.193 -0.005 -0.158
H -1.183 -1.465 1.809 0.614 0.206 -0.425
H 0.356 -2.782 -0.907 0.142 -0.041 0.197
H 1.520 -1.477 -1.074 -0.346 0.183 -1.376
H -2.837 -2.690 -0.831 0.009 -0.003 0.003
H 1.708 0.424 -1.767 0.010 -0.019 -0.017
H 2.068 2.860 -1.993 -0.009 -0.009 0.005
H -1.791 3.606 -0.333 0.004 -0.003 -0.003
H -2.167 1.151 -0.102 -0.017 -0.006 0.011

# O=C1OC[C@@H](S)[C@@H]1c1ccc([N+](=O)[O-])cc1

Energy above the relaxed shape: 1.776 eV

25
positions, forces
O -1.581 1.588 -2.208 -0.307 1.485 -2.051
C -1.702 1.776 -1.056 0.284 -2.222 2.205
O -2.197 2.849 -0.358 -0.206 -0.049 -2.423
C -2.315 2.585 0.992 5.636 0.402 1.524
C -1.175 1.474 1.274 -3.857 -0.801 -1.672
S -1.569 0.657 2.795 -0.162 -0.416 0.515
C -1.330 0.641 -0.087 -1.436 0.697 3.452
C -0.201 -0.255 -0.287 1.675 2.410 -2.275
C -0.228 -1.541 0.033 1.068 -4.535 1.634
C 0.962 -2.438 -0.124 -1.862 7.370 -1.934
C 1.990 -1.801 -0.776 1.840 0.278 -0.035
N 3.247 -2.654 -0.983 -0.764 0.485 -0.266
O 3.178 -3.817 -0.570 0.631 1.088 -0.537
O 4.196 -2.115 -1.568 -0.783 -0.904 0.733
C 2.079 -0.381 -1.182 -2.159 -4.166 1.705
C 0.946 0.313 -0.924 -0.030 1.398 -0.151
H -3.204 2.223 1.309 -3.108 -0.963 0.573
H -1.988 3.479 1.564 -0.693 -0.392 -0.463
H -0.254 1.911 1.352 2.330 1.200 -0.072
H -0.457 -0.083 2.920 -0.018 0.077 -0.092
H -2.174 -0.068 0.086 -0.105 1.034 -0.265
H -1.094 -1.995 0.556 0.462 0.462 -0.576
H 0.939 -3.395 0.106 0.062 -4.164 1.125
H 2.919 -0.093 -1.700 1.609 0.906 -0.877
H 0.913 1.375 -1.228 -0.107 -0.680 0.218